Geometry, calculated (isolated molecules, Å, at the energy minimum):

O=C(N[C@H](Cl)c1ccccc1)c1ccccc1, C14H12ClNO:

29
O=C(N[C@H](Cl)c1ccccc1)c1ccccc1 C14H12ClNO
O -0.31 1.67 2.16
C -0.49 0.63 1.54
N -0.45 0.59 0.17
C -0.34 1.78 -0.60
Cl -1.98 2.47 -0.97
C 0.42 1.53 -1.88
C 1.73 1.98 -1.98
C 2.47 1.70 -3.13
C 1.91 0.97 -4.17
C 0.60 0.52 -4.06
C -0.15 0.80 -2.92
C -0.70 -0.68 2.22
C -0.22 -0.81 3.52
C -0.39 -2.00 4.21
C -1.05 -3.07 3.60
C -1.55 -2.94 2.31
C -1.37 -1.74 1.62
H -0.56 -0.28 -0.31
H 0.14 2.53 0.01
H 2.17 2.54 -1.17
H 3.49 2.06 -3.20
H 2.48 0.76 -5.06
H 0.15 -0.04 -4.87
H -1.18 0.48 -2.85
H 0.27 0.04 3.98
H -0.01 -2.11 5.22
H -1.18 -4.00 4.14
H -2.08 -3.75 1.85
H -1.80 -1.64 0.63

Rotational constants (GHz): 0.773, 0.210, 0.195

CC(=O)Nc1cnc(C(=O)O)nc1, C7H7N3O3:

20
CC(=O)Nc1cnc(C(=O)O)nc1 C7H7N3O3
C 2.17 0.93 -3.09
C 1.81 0.51 -1.69
O 2.64 0.32 -0.82
N 0.46 0.39 -1.47
C -0.17 0.05 -0.27
C 0.48 -0.25 0.93
N -0.23 -0.56 2.02
C -1.55 -0.58 1.92
C -2.30 -0.94 3.19
O -3.49 -1.00 3.26
O -1.49 -1.19 4.22
N -2.27 -0.31 0.83
C -1.57 0.00 -0.25
H 3.15 0.53 -3.33
H 1.45 0.60 -3.83
H 2.23 2.02 -3.13
H -0.15 0.56 -2.25
H 1.55 -0.24 1.00
H -0.58 -1.08 3.90
H -2.14 0.23 -1.15

Rotational constants (GHz): 2.800, 0.363, 0.322

CC(=O)N[C@H]1CCN(C(F)(F)F)C(=O)C1, C8H11F3N2O2:

26
CC(=O)N[C@H]1CCN(C(F)(F)F)C(=O)C1 C8H11F3N2O2
C -1.31 2.68 2.00
C -1.64 1.33 1.41
O -2.78 0.98 1.15
N -0.58 0.51 1.18
C -0.77 -0.86 0.74
C -1.19 -0.93 -0.72
C -0.15 -0.29 -1.62
N 1.21 -0.80 -1.34
C 2.24 -0.34 -2.21
F 3.20 -1.24 -2.35
F 2.79 0.80 -1.81
F 1.72 -0.12 -3.42
C 1.62 -1.15 -0.05
O 2.78 -1.13 0.29
C 0.53 -1.62 0.89
H -1.60 2.67 3.05
H -0.26 2.93 1.92
H -1.91 3.43 1.49
H 0.33 0.80 1.50
H -1.55 -1.31 1.36
H -2.13 -0.42 -0.86
H -1.33 -1.98 -0.99
H -0.38 -0.51 -2.66
H -0.16 0.79 -1.49
H 0.94 -1.55 1.90
H 0.36 -2.68 0.67

Rotational constants (GHz): 1.113, 0.349, 0.338

C=C[C@H](N/C=C/c1ccc([N+](=O)[O-])cc1)C(N)=O, C12H13N3O3:

31
C=C[C@H](N/C=C/c1ccc([N+](=O)[O-])cc1)C(N)=O C12H13N3O3
C -2.09 0.51 3.35
C -2.45 1.04 2.18
C -2.79 0.22 0.97
N -2.00 0.61 -0.18
C -0.66 0.29 -0.21
C 0.07 0.13 -1.33
C 1.50 -0.13 -1.34
C 2.10 -0.61 -2.52
C 3.45 -0.90 -2.59
C 4.23 -0.71 -1.45
N 5.65 -1.01 -1.51
O 6.31 -0.83 -0.50
O 6.11 -1.42 -2.57
C 3.68 -0.22 -0.27
C 2.33 0.07 -0.22
C -4.26 0.34 0.56
N -5.14 0.35 1.58
O -4.59 0.36 -0.61
H -1.85 1.13 4.20
H -2.01 -0.57 3.47
H -2.50 2.11 2.04
H -2.64 -0.85 1.22
H -2.52 0.54 -1.04
H -0.20 0.20 0.77
H -0.43 0.17 -2.29
H 1.48 -0.76 -3.39
H 3.91 -1.27 -3.49
H 4.32 -0.07 0.58
H 1.92 0.48 0.69
H -6.12 0.40 1.37
H -4.83 0.41 2.53

Rotational constants (GHz): 1.297, 0.127, 0.117